**Computed reaction enthalpies from bond strengths (gas phase, 298.15 K, bond dissociation enthalpies in kcal/mol, ±0.5 kcal/mol)**

CN(C)C1CC=CCC1 + F → CN(CF)C1CC=CCC1 + [H][H]; broken C-H in CN(C)C1CC=CCC1 91.2, F-H in F 136.3; formed C-F in CN(CF)C1CC=CCC1 110.9, H-H in [H][H] 104.1; ΔH 227.5 - 215.0 = 12.5 kcal/mol